Computed positions (Å) and forces (eV/Å, ±0.009), a distorted molecule. Atoms in the order of the SMILES, hydrogens last

C#CC/C(=N/O)c1ccco1

Energy above the relaxed shape: 0.579 eV

{"atoms": ["C", "C", "C", "C", "N", "O", "C", "C", "C", "C", "O", "H", "H", "H", "H", "H", "H", "H"],
 "positions": [[0.493, 1.965, 2.637], [-0.365, 1.646, 1.877], [-1.386, 1.208, 0.884], [-1.052, -0.236, 0.366], [-1.739, -1.161, 0.783], [-1.477, -2.338, 0.192], [0.028, -0.361, -0.544], [0.744, -1.393, -1.169], [1.767, -0.743, -1.913], [1.729, 0.599, -1.702], [0.638, 0.877, -0.885], [1.192, 2.354, 3.289], [-2.369, 1.069, 1.339], [-1.507, 1.845, 0.024], [-2.093, -2.954, 0.577], [0.518, -2.454, -1.067], [2.401, -1.3, -2.582], [2.285, 1.409, -2.133]],
 "forces": [[0.205, 0.225, 0.269], [-1.877, -0.481, -1.972], [0.324, -2.01, 0.729], [1.746, 4.282, -0.541], [-3.346, -1.46, 2.053], [0.862, -1.516, -0.819], [2.673, 0.349, -1.903], [-1.184, 1.354, 0.857], [0.388, -0.788, -0.334], [-1.788, -0.869, 0.59], [0.446, -1.079, -0.226], [0.888, 0.296, 0.814], [0.175, 0.304, 0.213], [0.324, 0.431, -0.056], [-0.283, -0.12, 0.271], [0.193, 0.596, -0.21], [0.37, 0.291, 0.043], [-0.115, 0.194, 0.221]]}